Tautomeric equilibria, computed (gas phase, 298.15 K, from a machine-learned potential, ±1.7 kJ/mol):

tautomer A	tautomer B	ΔH (A to B) (kJ/mol)	ΔG (A to B) (kJ/mol)	B at equilibrium (%)
C=Cc1cccc(=N)[nH]1	C=Cc1cccc(N)n1	-56.2	-55.3	>99
CC=C1C=CC=C(F)N1	CCc1cccc(F)n1	-108.5	-106.2	>99
CCC1=NC(=N)CC=C1	CCc1cccc(N)n1	-112.7	-111.0	>99
CC=C1C=CC=C(N)N1	CCc1cccc(N)n1	-107.3	-105.7	>99
CC=C1C=CCC(N)=N1	CCc1cccc(N)n1	-88.3	-86.6	>99
CCc1cccc(=N)[nH]1	CCc1cccc(N)n1	-56.6	-56.4	>99
CC=C1C=CCC(O)=N1	CCc1cccc(O)n1	-86.2	-84.9	>99
CCc1cccc(=O)[nH]1	CCc1cccc(O)n1	-3.1	-2.4	72
CCC1=NC(=O)CC=C1	CCc1cccc(O)n1	-92.0	-88.8	>99
CC=C1C=CCC(=S)N1	CCc1cccc(S)n1	-64.7	-62.3	>99
CC=C1C=CC=C(S)N1	CCc1cccc(S)n1	-96.8	-94.4	>99
CCC1=NC(=S)CC=C1	CCc1cccc(S)n1	-110.9	-110.2	>99
CCc1cccc(=S)[nH]1	CCc1cccc(S)n1	-5.3	-6.9	94